Bond dissociation enthalpy by substituent, computed (isolated molecules, 298.15 K, ±0.5 kcal/mol):

substituent	molecule	product	bond dissociation enthalpy (kcal/mol)
dimethylamino	CN(C)c1ccc(F)[nH]1	CN(C)C1=CC=C(F)[N]1 + [H]	68.2
phenyl	Fc1ccc(-c2ccccc2)[nH]1	FC1=CC=C(c2ccccc2)[N]1 + [H]	79.1
cyclopropyl	Fc1ccc(C2CC2)[nH]1	FC1=CC=C(C2CC2)[N]1 + [H]	79.3
vinyl	C=Cc1ccc(F)[nH]1	C=CC1=CC=C(F)[N]1 + [H]	80.0
chloro	Fc1ccc(Cl)[nH]1	FC1=CC=C(Cl)[N]1 + [H]	81.0
methyl	Cc1ccc(F)[nH]1	CC1=CC=C(F)[N]1 + [H]	82.6
hydroxymethyl	OCc1ccc(F)[nH]1	OCC1=CC=C(F)[N]1 + [H]	83.4
ethynyl	C#Cc1ccc(F)[nH]1	C#CC1=CC=C(F)[N]1 + [H]	84.0
H	Fc1ccc[nH]1	FC1=CC=C[N]1 + [H]	86.0
cyano	N#Cc1ccc(F)[nH]1	N#CC1=CC=C(F)[N]1 + [H]	87.7
nitro	O=[N+]([O-])c1ccc(F)[nH]1	O=[N+]([O-])C1=CC=C(F)[N]1 + [H]	91.1

substituent	molecule	product	bond dissociation enthalpy (kcal/mol)
isopropyl	Cc1ccc2c(C(C)C)c[nH]c2c1	Cc1[c]c2[nH]cc(C(C)C)c2cc1 + [H]	113.3
tert-butyl	Cc1ccc2c(C(C)(C)C)c[nH]c2c1	Cc1[c]c2[nH]cc(C(C)(C)C)c2cc1 + [H]	113.3
methyl	Cc1ccc2c(C)c[nH]c2c1	Cc1[c]c2[nH]cc(C)c2cc1 + [H]	113.3
ethyl	CCc1c[nH]c2cc(C)ccc12	CCc1c[nH]c2[c]c(C)ccc12 + [H]	113.3
cyclopropyl	Cc1ccc2c(C3CC3)c[nH]c2c1	Cc1[c]c2[nH]cc(C3CC3)c2cc1 + [H]	113.3
aminomethyl	Cc1ccc2c(CN)c[nH]c2c1	Cc1[c]c2[nH]cc(CN)c2cc1 + [H]	113.4
benzyl	Cc1ccc2c(Cc3ccccc3)c[nH]c2c1	Cc1[c]c2[nH]cc(Cc3ccccc3)c2cc1 + [H]	113.4
vinyl	C=Cc1c[nH]c2cc(C)ccc12	C=Cc1c[nH]c2[c]c(C)ccc12 + [H]	113.4
dimethylamino	Cc1ccc2c(N(C)C)c[nH]c2c1	Cc1[c]c2[nH]cc(N(C)C)c2cc1 + [H]	113.4
amino	Cc1ccc2c(N)c[nH]c2c1	Cc1[c]c2[nH]cc(N)c2cc1 + [H]	113.4
phenyl	Cc1ccc2c(-c3ccccc3)c[nH]c2c1	Cc1[c]c2[nH]cc(-c3ccccc3)c2cc1 + [H]	113.4
methylthio	CSc1c[nH]c2cc(C)ccc12	CSc1c[nH]c2[c]c(C)ccc12 + [H]	113.4
hydroxymethyl	Cc1ccc2c(CO)c[nH]c2c1	Cc1[c]c2[nH]cc(CO)c2cc1 + [H]	113.4
H	Cc1ccc2cc[nH]c2c1	Cc1[c]c2[nH]ccc2cc1 + [H]	113.4
mercapto	Cc1ccc2c(S)c[nH]c2c1	Cc1[c]c2[nH]cc(S)c2cc1 + [H]	113.5
hydroxy	Cc1ccc2c(O)c[nH]c2c1	Cc1[c]c2[nH]cc(O)c2cc1 + [H]	113.5
acetyl	CC(=O)c1c[nH]c2cc(C)ccc12	CC(=O)c1c[nH]c2[c]c(C)ccc12 + [H]	113.6
methoxy	COc1c[nH]c2cc(C)ccc12	COc1c[nH]c2[c]c(C)ccc12 + [H]	113.6
carbamoyl	Cc1ccc2c(C(N)=O)c[nH]c2c1	Cc1[c]c2[nH]cc(C(N)=O)c2cc1 + [H]	113.6
bromo	Cc1ccc2c(Br)c[nH]c2c1	Cc1[c]c2[nH]cc(Br)c2cc1 + [H]	113.6
methoxycarbonyl	COC(=O)c1c[nH]c2cc(C)ccc12	COC(=O)c1c[nH]c2[c]c(C)ccc12 + [H]	113.6
acetamido	CC(=O)Nc1c[nH]c2cc(C)ccc12	CC(=O)Nc1c[nH]c2[c]c(C)ccc12 + [H]	113.6
formyl	Cc1ccc2c(C=O)c[nH]c2c1	Cc1[c]c2[nH]cc(C=O)c2cc1 + [H]	113.6
chloro	Cc1ccc2c(Cl)c[nH]c2c1	Cc1[c]c2[nH]cc(Cl)c2cc1 + [H]	113.7
acetoxy	CC(=O)Oc1c[nH]c2cc(C)ccc12	CC(=O)Oc1c[nH]c2[c]c(C)ccc12 + [H]	113.7
ethynyl	C#Cc1c[nH]c2cc(C)ccc12	C#Cc1c[nH]c2[c]c(C)ccc12 + [H]	113.7
fluoro	Cc1ccc2c(F)c[nH]c2c1	Cc1[c]c2[nH]cc(F)c2cc1 + [H]	113.7
carboxy	Cc1ccc2c(C(=O)O)c[nH]c2c1	Cc1[c]c2[nH]cc(C(=O)O)c2cc1 + [H]	113.7
methylsulfonyl	Cc1ccc2c(S(C)(=O)=O)c[nH]c2c1	Cc1[c]c2[nH]cc(S(C)(=O)=O)c2cc1 + [H]	113.8
trifluoromethyl	Cc1ccc2c(C(F)(F)F)c[nH]c2c1	Cc1[c]c2[nH]cc(C(F)(F)F)c2cc1 + [H]	113.8
cyano	Cc1ccc2c(C#N)c[nH]c2c1	Cc1[c]c2[nH]cc(C#N)c2cc1 + [H]	113.9
nitro	Cc1ccc2c([N+](=O)[O-])c[nH]c2c1	Cc1[c]c2[nH]cc([N+](=O)[O-])c2cc1 + [H]	114.0

substituent	molecule	product	bond dissociation enthalpy (kcal/mol)
methyl	CCNC(=O)OCC(=O)O	CCNC([O])=O + [CH2]C(=O)O	82.9
H	CNC(=O)OCC(=O)O	CNC([O])=O + [CH2]C(=O)O	82.9
aminomethyl	NCCNC(=O)OCC(=O)O	NCCNC([O])=O + [CH2]C(=O)O	82.9
benzyl	O=C(O)COC(=O)NCCc1ccccc1	[CH2]C(=O)O + [O]C(=O)NCCc1ccccc1	82.9
cyclopropyl	O=C(O)COC(=O)NCC1CC1	[CH2]C(=O)O + [O]C(=O)NCC1CC1	83.0
isopropyl	CC(C)CNC(=O)OCC(=O)O	CC(C)CNC([O])=O + [CH2]C(=O)O	83.2
acetyl	CC(=O)CNC(=O)OCC(=O)O	CC(=O)CNC([O])=O + [CH2]C(=O)O	83.3
ethyl	CCCNC(=O)OCC(=O)O	CCCNC([O])=O + [CH2]C(=O)O	83.4
tert-butyl	CC(C)(C)CNC(=O)OCC(=O)O	CC(C)(C)CNC([O])=O + [CH2]C(=O)O	83.4
amino	NCNC(=O)OCC(=O)O	NCNC([O])=O + [CH2]C(=O)O	83.4
methoxycarbonyl	COC(=O)CNC(=O)OCC(=O)O	COC(=O)CNC([O])=O + [CH2]C(=O)O	83.5
acetoxy	CC(=O)OCNC(=O)OCC(=O)O	CC(=O)OCNC([O])=O + [CH2]C(=O)O	83.5
formyl	O=CCNC(=O)OCC(=O)O	[O]C(=O)NCC=O + [CH2]C(=O)O	83.6
ethynyl	C#CCNC(=O)OCC(=O)O	C#CCNC([O])=O + [CH2]C(=O)O	83.6
carboxy	O=C(O)CNC(=O)OCC(=O)O	[O]C(=O)NCC(=O)O + [CH2]C(=O)O	83.7
fluoro	O=C(O)COC(=O)NCF	[CH2]C(=O)O + [O]C(=O)NCF	83.7
vinyl	C=CCNC(=O)OCC(=O)O	C=CCNC([O])=O + [CH2]C(=O)O	83.8
carbamoyl	NC(=O)CNC(=O)OCC(=O)O	NC(=O)CNC([O])=O + [CH2]C(=O)O	83.9
phenyl	O=C(O)COC(=O)NCc1ccccc1	[CH2]C(=O)O + [O]C(=O)NCc1ccccc1	84.0
dimethylamino	CN(C)CNC(=O)OCC(=O)O	CN(C)CNC([O])=O + [CH2]C(=O)O	84.0
methoxy	COCNC(=O)OCC(=O)O	COCNC([O])=O + [CH2]C(=O)O	84.1
mercapto	O=C(O)COC(=O)NCS	[CH2]C(=O)O + [O]C(=O)NCS	84.2
hydroxy	O=C(O)COC(=O)NCO	[CH2]C(=O)O + [O]C(=O)NCO	84.3
chloro	O=C(O)COC(=O)NCCl	[CH2]C(=O)O + [O]C(=O)NCCl	84.4
trifluoromethyl	O=C(O)COC(=O)NCC(F)(F)F	[CH2]C(=O)O + [O]C(=O)NCC(F)(F)F	84.4
acetamido	CC(=O)NCNC(=O)OCC(=O)O	CC(=O)NCNC([O])=O + [CH2]C(=O)O	84.4
hydroxymethyl	O=C(O)COC(=O)NCCO	[CH2]C(=O)O + [O]C(=O)NCCO	84.5
methylthio	CSCNC(=O)OCC(=O)O	CSCNC([O])=O + [CH2]C(=O)O	84.6
bromo	O=C(O)COC(=O)NCBr	[CH2]C(=O)O + [O]C(=O)NCBr	84.6
cyano	N#CCNC(=O)OCC(=O)O	N#CCNC([O])=O + [CH2]C(=O)O	84.9
nitro	O=C(O)COC(=O)NC[N+](=O)[O-]	[CH2]C(=O)O + [O]C(=O)NC[N+](=O)[O-]	85.5
methylsulfonyl	CS(=O)(=O)CNC(=O)OCC(=O)O	CS(=O)(=O)CNC([O])=O + [CH2]C(=O)O	86.5